Calculated isomers (gas phase, 298.15 K)

**C10H12BrClFN3O4S3 (±1.4 kJ/mol)**

isomer                                                      relative enthalpy (kJ/mol)
O=C(CO[C@@]1(F)CCS[C@@H](S(=O)(=O)[C@H](Cl)Br)C1)Nc1ncsn1   0.0
O=C(CO[C@@]1(F)CCS[C@H](S(=O)(=O)[C@@H](Cl)Br)C1)Nc1ncsn1   7.5
O=C(CO[C@@]1(F)CCS[C@H](S(=O)(=O)[C@H](Cl)Br)C1)Nc1ncsn1    9.8
O=C(CO[C@@]1(F)CCS[C@@H](S(=O)(=O)[C@@H](Cl)Br)C1)Nc1ncsn1  13.2

**C9H16O2 (±0.9 kJ/mol)**

isomer                   relative enthalpy (kJ/mol)
COC(=O)/C(C)=C/C(C)(C)C  0.0
COC(=O)/C(C)=C\C(C)(C)C  9.1

**C14H17N3O2 (±1.2 kJ/mol)**

isomer                                relative enthalpy (kJ/mol)
COC(=O)c1ccc(N(C)C)n1/C=C\c1cc[nH]c1  0.0
COC(=O)c1ccc(N(C)C)n1/C=C/c1cc[nH]c1  0.2

**C9H12ClN3O6S (±1.3 kJ/mol)**

isomer                                               relative enthalpy (kJ/mol)
COc1nc(S(=O)(=O)[C@@H]2CCN[C@H](C(=O)O)O2)[nH]c1Cl   0.0
COc1nc(S(=O)(=O)[C@@H]2CCN[C@@H](C(=O)O)O2)[nH]c1Cl  2.8

**C7H10BrNO (±1.9 kJ/mol)**

isomer                     relative enthalpy (kJ/mol)
C=C[C@@H]1CCN(Br)C(=O)C1   0.0
C=C[C@@H](N/C=C\Br)C(C)=O  27.0
C#CCCC(=O)N(C)CBr          40.5

**C13H17NO3 (±1.1 kJ/mol)**

isomer                         relative enthalpy (kJ/mol)
COc1ccc(CC(=O)O/N=C/C(C)C)cc1  0.0
COc1ccc(CC(=O)O/N=C\C(C)C)cc1  3.8